Enthalpies of homolysis of CC(=O)Oc1cccc(C(=O)NCC(C)C)c1 (computed, gas phase, 298.15 K, ±0.6 kcal/mol):

| bond | radicals formed | enthalpy of homolysis (kcal/mol) |
| --- | --- | --- |
| C-O | C[C]=O (acetyl radical) + CC(C)CNC(=O)c1cccc([O])c1 | 76.7 |
| C-C | [CH2]NC(=O)c1cccc(OC(C)=O)c1 + C[CH]C (isopropyl radical) | 81.8 |
| C-C | C[CH]CNC(=O)c1cccc(OC(C)=O)c1 + [CH3] (methyl radical) | 89.1 |
| C-H | CC(=O)Oc1cccc(C(=O)N[CH]C(C)C)c1 + [H] (hydrogen atom) | 93.8 |
| C-C | [CH3] (methyl radical) + CC(C)CNC(=O)c1cccc(O[C]=O)c1 | 94.3 |
| C-N | CC(=O)Oc1cccc(C([NH])=O)c1 + [CH2]C(C)C | 95.9 |
| C-N | CC(=O)Oc1cccc([C]=O)c1 + CC(C)C[NH] | 97.1 |
| C-H | C[C](C)CNC(=O)c1cccc(OC(C)=O)c1 + [H] (hydrogen atom) | 97.3 |
| C-H | [CH2]C(=O)Oc1cccc(C(=O)NCC(C)C)c1 + [H] (hydrogen atom) | 98.2 |
| C-O | CC([O])=O + CC(C)CNC(=O)c1c[c]ccc1 | 100.3 |
| C-C | CC(=O)Oc1c[c]ccc1 + CC(C)CN[C]=O | 101.7 |
| C-H | [CH2]C(C)CNC(=O)c1cccc(OC(C)=O)c1 + [H] (hydrogen atom) | 102.0 |
| N-H | CC(=O)Oc1cccc(C(=O)[N]CC(C)C)c1 + [H] (hydrogen atom) | 106.3 |
| C-H | CC(=O)Oc1[c]c(C(=O)NCC(C)C)ccc1 + [H] (hydrogen atom) | 110.6 |
| C-H | CC(=O)Oc1cc[c]c(C(=O)NCC(C)C)c1 + [H] (hydrogen atom) | 111.7 |
| C-H | CC(=O)Oc1c[c]cc(C(=O)NCC(C)C)c1 + [H] (hydrogen atom) | 112.8 |
| C-H | CC(=O)Oc1[c]ccc(C(=O)NCC(C)C)c1 + [H] (hydrogen atom) | 114.9 |